**Conformers, calculated (isolated molecules, atoms numbered as in the SMILES, hydrogens last, from a machine-learned potential, ±0.4 kJ/mol)**

NCN[C@H](C(=O)O)c1ccco1:

| conformer | shape | energy above the lowest (kJ/mol) |
| --- | --- | --- |
| 1 | H13-N1-C2-N3 -69°; N1-C2-N3-C4 68°; C2-N3-C4-C5 -97°; N3-C4-C5-O6 161°; C4-C5-O7-H19 5°; hydrogen bond O7-H···N3 1.92 Å | 0.00 |
| 2 | H13-N1-C2-N3 -82°; N1-C2-N3-C4 -58°; C2-N3-C4-C5 -91°; N3-C4-C5-O6 165°; C4-C5-O7-H19 1°; hydrogen bond O7-H···N3 1.90 Å | 0.78 |
| 3 | H13-N1-C2-N3 69°; N1-C2-N3-C4 68°; C2-N3-C4-C5 172°; N3-C4-C5-O6 -24°; C4-C5-O7-H19 177° | 2.13 |
| 4 | H13-N1-C2-N3 152°; N1-C2-N3-C4 -58°; C2-N3-C4-C5 -86°; N3-C4-C5-O6 160°; C4-C5-O7-H19 2°; hydrogen bond O7-H···N3 1.94 Å | 3.34 |
| 5 | H13-N1-C2-N3 -46°; N1-C2-N3-C4 -77°; C2-N3-C4-C5 -67°; N3-C4-C5-O6 -20°; C4-C5-O7-H19 177° | 5.77 |

CC(=O)/C=C/[C@H](O)C=O:

| conformer | shape | energy above the lowest (kJ/mol) |
| --- | --- | --- |
| 1 | C1-C2-C4-C5 -178°; C4-C5-C6-O7 5°; C5-C6-O7-H16 -126°; C5-C6-C8-O9 127°; hydrogen bond O7-H···O9 2.04 Å | 0.00 |
| 2 | C1-C2-C4-C5 -2°; C4-C5-C6-O7 -139°; C5-C6-O7-H16 -124°; C5-C6-C8-O9 122°; hydrogen bond O7-H···O9 2.04 Å | 2.10 |
| 3 | C1-C2-C4-C5 2°; C4-C5-C6-O7 5°; C5-C6-O7-H16 -124°; C5-C6-C8-O9 126°; hydrogen bond O7-H···O9 2.04 Å | 3.09 |
| 4 | C1-C2-C4-C5 -177°; C4-C5-C6-O7 -135°; C5-C6-O7-H16 -123°; C5-C6-C8-O9 123°; hydrogen bond O7-H···O9 2.04 Å | 5.59 |
| 5 | C1-C2-C4-C5 1°; C4-C5-C6-O7 122°; C5-C6-O7-H16 -118°; C5-C6-C8-O9 120°; hydrogen bond O7-H···O9 2.05 Å | 11.07 |

Cc1c(C[C@]2(C)NC[C@H](OC(F)(F)F)CS2)coc1C(F)(F)F:

| conformer | shape | energy above the lowest (kJ/mol) |
| --- | --- | --- |
| 1 | C2-C3-C4-C5 87°; C3-C4-C5-C6 57°; C8-C9-O10-C11 137°; C9-O10-C11-F12 -63°; O18-C19-C20-F21 174°; C4 on C5 equatorial; C6 on C5 axial; O10 on C9 axial | 0.00 |
| 2 | C2-C3-C4-C5 -115°; C3-C4-C5-C6 51°; C8-C9-O10-C11 138°; C9-O10-C11-F12 177°; O18-C19-C20-F21 -58°; C4 on C5 equatorial; C6 on C5 axial; O10 on C9 axial | 0.40 |
| 3 | C2-C3-C4-C5 -101°; C3-C4-C5-C6 -66°; C8-C9-O10-C11 134°; C9-O10-C11-F12 177°; O18-C19-C20-F21 -51°; C4 on C5 equatorial; C6 on C5 axial; O10 on C9 axial | 0.75 |
| 4 | C2-C3-C4-C5 -89°; C3-C4-C5-C6 -178°; C8-C9-O10-C11 147°; C9-O10-C11-F12 -63°; O18-C19-C20-F21 -177° | 3.17 |
| 5 | C2-C3-C4-C5 -114°; C3-C4-C5-C6 51°; C8-C9-O10-C11 62°; C9-O10-C11-F12 161°; O18-C19-C20-F21 -176°; C4 on C5 equatorial; C6 on C5 axial; O10 on C9 axial | 3.64 |